Calculated reaction energies (isolated molecules, 298.15 K, from a machine-learned potential, ±3 kJ/mol):

reaction,type,reaction enthalpy (kJ/mol)
CS(=O)(=O)C1CC(=O)N(Br)C1 + ClCl (chlorine) -> CS(=O)(=O)C1CC(=O)N(Br)C1Cl + Cl (hydrogen chloride),chlorination of a saturated carbon,-126
CSCC(C)CCl + O (water) -> CSCC(C)CO + Cl (hydrogen chloride),exchange of chlorine for hydroxyl,22